# Conformers (computed, isolated molecules, atoms numbered as in the SMILES, hydrogens last, ±0.004 eV)

## C1C[C@H]2CCC[C@]23C[C@@H]3C1

| conformer | shape | ΔE (eV) |
| --- | --- | --- |
| 1 | differs in other angles | 0.000 |
| 2 | differs in other angles | 0.005 |
| 3 | differs in other angles | 0.096 |

## CN(C)[C@H](Cc1nnsn1)C[C@]1(C#N)NCSC[C@@]1(C#N)NN

| conformer | shape | ΔE (eV) |
| --- | --- | --- |
| 1 | C1-N2-C4-C5 -83°; N2-C4-C5-C6 58°; C4-C5-C6-N7 -110°; N2-C4-C11-C12 -78°; C4-C11-C12-C13 -41°; C11 on C12 equatorial; C13 on C12 axial; C20 on C19 axial; N22 on C19 equatorial; hydrogen bond N22-H···N2 1.84 Å | 0.000 |
| 2 | C1-N2-C4-C5 48°; N2-C4-C5-C6 61°; C4-C5-C6-N7 64°; N2-C4-C11-C12 -54°; C4-C11-C12-C13 70°; C11 on C12 equatorial; C13 on C12 axial; C20 on C19 axial; N22 on C19 equatorial | 0.098 |
| 3 | C1-N2-C4-C5 70°; N2-C4-C5-C6 47°; C4-C5-C6-N7 63°; N2-C4-C11-C12 -140°; C4-C11-C12-C13 57°; C11 on C12 axial; C13 on C12 equatorial; C20 on C19 equatorial; N22 on C19 axial | 0.224 |
| 4 | C1-N2-C4-C5 -164°; N2-C4-C5-C6 82°; C4-C5-C6-N7 48°; N2-C4-C11-C12 44°; C4-C11-C12-C13 -74°; C11 on C12 equatorial; C13 on C12 axial; C20 on C19 axial; N22 on C19 equatorial; hydrogen bond N22-H···N2 2.01 Å | 0.261 |
| 5 | C1-N2-C4-C5 -74°; N2-C4-C5-C6 169°; C4-C5-C6-N7 -67°; N2-C4-C11-C12 -49°; C4-C11-C12-C13 83° | 0.358 |

## CN(C)[C@H](Cc1nnsn1)C[C@@]1(C#N)NCSC[C@]1(C#N)NN

| conformer | shape | ΔE (eV) |
| --- | --- | --- |
| 1 | C1-N2-C4-C5 -76°; N2-C4-C5-C6 163°; C4-C5-C6-N7 -68°; N2-C4-C11-C12 -62°; C4-C11-C12-C13 -50°; C11 on C12 equatorial; C13 on C12 axial; C20 on C19 axial; N22 on C19 equatorial; hydrogen bond N15-H···N2 2.05 Å | 0.000 |
| 2 | C1-N2-C4-C5 -76°; N2-C4-C5-C6 165°; C4-C5-C6-N7 104°; N2-C4-C11-C12 -57°; C4-C11-C12-C13 66°; C11 on C12 equatorial; C13 on C12 axial; C20 on C19 axial; N22 on C19 equatorial | 0.070 |
| 3 | C1-N2-C4-C5 -85°; N2-C4-C5-C6 61°; C4-C5-C6-N7 -112°; N2-C4-C11-C12 -84°; C4-C11-C12-C13 -80°; C11 on C12 equatorial; C13 on C12 axial; C20 on C19 axial; N22 on C19 equatorial; hydrogen bond N15-H···N2 2.27 Å | 0.092 |
| 4 | C1-N2-C4-C5 55°; N2-C4-C5-C6 171°; C4-C5-C6-N7 -29°; N2-C4-C11-C12 -54°; C4-C11-C12-C13 64°; C11 on C12 axial; C13 on C12 equatorial; C20 on C19 equatorial; N22 on C19 axial | 0.147 |

## Cc1cccc(CCCc2ccoc2)c1

| conformer | shape | ΔE (eV) |
| --- | --- | --- |
| 1 | C5-C6-C7-C8 -65°; C6-C7-C8-C9 -60°; C7-C8-C9-C10 -62°; C8-C9-C10-C11 -60° | 0.000 |
| 2 | C5-C6-C7-C8 115°; C6-C7-C8-C9 -61°; C7-C8-C9-C10 -63°; C8-C9-C10-C11 -62° | 0.004 |
| 3 | C5-C6-C7-C8 88°; C6-C7-C8-C9 179°; C7-C8-C9-C10 -64°; C8-C9-C10-C11 -61° | 0.031 |
| 4 | C5-C6-C7-C8 -82°; C6-C7-C8-C9 -179°; C7-C8-C9-C10 -63°; C8-C9-C10-C11 -63° | 0.033 |
| 5 | C5-C6-C7-C8 65°; C6-C7-C8-C9 61°; C7-C8-C9-C10 61°; C8-C9-C10-C11 -114° | 0.047 |